Proton affinities, computed (gas phase, 298.15 K, machine-learned potential, ±0.5 kcal/mol)

N#CC(=O)C=O:

ion formed,atom,proton affinity (kcal/mol)
[NH+]#CC(=O)C=O,N,172.2
N#CC(=O)C=[OH+],O,158.3
N#CC(=[OH+])C=O,O,158.2

NC(=O)C(=O)B(O)O:

ion formed,atom,proton affinity (kcal/mol)
NC(=[OH+])C(=O)B(O)O,O,204.4
NC(=O)C(=[OH+])B(O)O,O,189.5
NC(=O)C(=O)B(O)[OH2+],O,176.8

NC(=O)C(=O)C(=O)Br:

ion formed,atom,proton affinity (kcal/mol)
NC(=[OH+])C(=O)C(=O)Br,O,195.6

NC(=O)C(=O)C(=O)CO:

ion formed,atom,proton affinity (kcal/mol)
NC(=[OH+])C(=O)C(=O)CO,O,200.6
NC(=O)C(=O)C(=[OH+])CO,O,190.6
NC(=O)C(=[OH+])C(=O)CO,O,183.2